Computed weakest bonds of unstable molecules (gas phase, 298.15 K, machine-learned potential, ±1.9 kJ/mol)

molecule: weakest bond | bond dissociation enthalpy (kJ/mol)
- O=[N+]([O-])N1CCCC1: N-N | 196
- O=C(CB(O)O)OO: O-O | 184